## Calculated enthalpies of homolysis of NCC1C=C(CCl)C1 (isolated molecules, 298.15 K, ±0.5 kcal/mol)

| bond | radicals formed | enthalpy of homolysis (kcal/mol) |
| --- | --- | --- |
| C-Cl | [CH2]C1=CC(CN)C1 + chlorine atom ([Cl]) | 68.9 |
| C-C | [CH2]N + ClCC1=C[CH]C1 | 73.4 |
| C-H | NCC1C=C([CH]Cl)C1 + hydrogen atom ([H]) | 83.9 |
| C-N | amino radical ([NH2]) + [CH2]C1C=C(CCl)C1 | 85.1 |
| C-H | NC[C]1C=C(CCl)C1 + hydrogen atom ([H]) | 89.1 |
| C-H | N[CH]C1C=C(CCl)C1 + hydrogen atom ([H]) | 91.1 |
| C-H | NCC1[CH]C(CCl)=C1 + hydrogen atom ([H]) | 92.4 |
| N-H | [NH]CC1C=C(CCl)C1 + hydrogen atom ([H]) | 99.5 |
| C-C | NCC1C=[C]C1 + [CH2]Cl | 101.5 |
| C-H | NCC1[C]=C(CCl)C1 + hydrogen atom ([H]) | 111.4 |